Conformers of C1C[C@H]2CCO[C@H]3CCOCC[C@@]23C1 (computed, gas phase, atoms numbered as in the SMILES, hydrogens last, ±0.4 kJ/mol)

| conformer | shape | energy above the lowest (kJ/mol) |
| --- | --- | --- |
| 1 | C2 on C3 equatorial; C8 on C7 equatorial; C12 on C13 axial; C14 on C13 equatorial | 0.00 |
| 2 | differs in other angles | 16.74 |
| 3 | differs in other angles | 23.69 |